Electron affinities of radicals (calculated, isolated molecules, 298.15 K, machine-learned potential, ±2 kJ/mol)

radical: anion, electron affinity (kJ/mol)
[CH2]C(=O)Nc1nc2c(c(Cl)c1N)CCCCC2: [CH2-]C(=O)Nc1nc2c(c(Cl)c1N)CCCCC2, 214.1
CC(=O)[N]c1nc2c(c(Cl)c1N)CCCCC2: CC(=O)[N-]c1nc2c(c(Cl)c1N)CCCCC2, 255.3
CC(=O)Nc1nc2c(c(Cl)c1[NH])CCCCC2: CC(=O)Nc1nc2c(c(Cl)c1[NH-])CCCCC2, 237.4
[NH]C(=O)C1COC(O)C1: [NH-]C(=O)C1COC(O)C1, 342.5
NC(=O)[C]1COC(O)C1: NC(=O)[C-]1COC(O)C1, 166.1
NC(=O)C1COC([O])C1: NC(=O)C1COC([O-])C1, 309.6